Torsional energies of C=CC(F)(F)F, computed (isolated molecules, the rest relaxed at each angle, atoms numbered as in the SMILES, hydrogens last, ±0.1 kcal/mol)

| C1-C2-C3-F4 angle (degrees) | torsional energy (kcal/mol) |
| --- | --- |
| 0 | 0.0 |
| 15 | 0.2 |
| 30 | 0.8 |
| 45 | 1.6 |
| 60 | 1.9 |
| 75 | 1.6 |
| 90 | 0.8 |
| 105 | 0.2 |
| 120 | 0.0 |
| 135 | 0.2 |
| 150 | 0.8 |
| 165 | 1.5 |
| 180 | 1.9 |
| 195 | 1.5 |
| 210 | 0.8 |
| 225 | 0.2 |
| 240 | 0.0 |
| 255 | 0.2 |
| 270 | 0.8 |
| 285 | 1.6 |
| 300 | 1.9 |
| 315 | 1.6 |
| 330 | 0.8 |
| 345 | 0.2 |